# Bonds broken and formed, computed (isolated molecules, 298.15 K, bond dissociation enthalpies in kJ/mol, machine-learned potential, ±2 kJ/mol)

O=C(NCCO)OCCl + [H][H] (hydrogen) → Cl (hydrogen chloride) + COC(=O)NCCO
Broken: Cl-C in O=C(NCCO)OCCl 338.3, H-H in [H][H] (hydrogen) 435.4
Formed: Cl-H in Cl (hydrogen chloride) 431.1, C-H in COC(=O)NCCO 416.7
ΔH = 773.7 - 847.8 = -74.1 kJ/mol

O=C(NCCO)OCS + [H][H] (hydrogen) → NCCO (ethanolamine) + O=COCS
Broken: N-C in O=C(NCCO)OCS 428.6, H-H in [H][H] (hydrogen) 435.4
Formed: N-H in NCCO (ethanolamine) 419.7, C-H in O=COCS 416.7
ΔH = 864.0 - 836.4 = 27.6 kJ/mol